A distorted molecule: calculated positions (Å) and forces (eV/Å, ±0.009); atoms in the order of the SMILES, hydrogens last

**N#Cc1ccc(/C=C/Cl)cc1**

Energy above the relaxed shape: 0.712 eV

atom x y z Fx Fy Fz
N1 0.443 -0.365 -4.624 0.358 -0.113 -0.811
C2 0.380 -0.282 -3.477 -0.877 0.267 0.642
C3 0.088 -0.151 -2.075 2.450 -0.722 -0.219
C4 -1.084 0.358 -1.635 -0.124 -0.556 3.285
C5 -1.260 0.400 -0.176 -1.628 1.646 -3.008
C6 -0.266 0.164 0.684 2.579 -1.653 0.606
C7 -0.481 0.345 2.121 -1.276 -0.454 0.096
C8 0.365 0.012 3.094 -2.290 1.366 0.828
Cl9 -0.048 0.262 4.778 0.204 -0.242 -0.687
C10 0.967 -0.400 0.153 0.474 0.326 1.806
C11 1.170 -0.553 -1.178 -4.398 1.768 0.384
H12 -1.869 0.668 -2.270 -0.563 0.194 -0.586
H13 -2.176 0.846 0.200 -0.011 -0.227 -0.092
H14 -1.517 0.606 2.397 0.690 0.137 -0.086
H15 1.331 -0.259 2.925 2.465 -0.857 -0.171
H16 1.795 -0.665 0.863 -0.934 0.319 -0.795
H17 2.046 -0.812 -1.592 2.881 -1.199 -1.192